Calculated forces (meV/Å, ±9) and positions (Å), distorted molecules. Atoms in the order of the SMILES, hydrogens last

# CP(C)CC(=O)/C=C\[C@@H]1CO1

Energy above the relaxed shape: 4745 meV

atom Fx Fy Fz x y z
C1 2515 -3852 -3553 1.808 -0.821 -1.627
P2 2593 1304 1373 1.417 0.750 -2.398
C3 2900 -131 -4459 2.280 1.772 -1.061
C4 -1745 3148 -9243 -0.237 0.998 -1.810
C5 -1802 -3636 11521 -0.607 0.759 -0.579
O6 -1092 -2466 -4468 -0.372 1.485 0.482
C7 664 4159 2498 -1.206 -0.800 -0.390
C8 -1461 -1037 2723 -1.700 -1.176 0.793
C9 1318 -3112 2306 -1.919 -0.352 2.065
C10 -4494 8536 -2158 -1.458 -1.128 3.483
O11 2813 820 489 -2.926 -0.976 2.915
H12 -574 200 2212 1.667 -0.991 -0.618
H13 1642 1518 1082 1.163 -1.659 -2.190
H14 -3789 1075 -5 3.072 -1.144 -1.771
H15 -1100 -1248 3349 2.009 1.577 -0.116
H16 316 444 -350 2.072 2.819 -1.209
H17 -1957 849 408 3.412 1.513 -1.218
H18 790 -1395 -559 -0.518 2.114 -1.936
H19 503 1319 2430 -0.793 0.392 -2.702
H20 83 -1420 -1765 -1.057 -1.420 -1.194
H21 1162 1663 -1821 -2.153 -2.204 1.170
H22 -588 176 -305 -1.702 0.698 2.165
H23 -437 -1612 -1614 -1.249 -0.391 4.350
H24 1741 -5303 -92 -1.175 -2.051 3.473

# O=C(O)[C@@H](O)/C=C/c1ccco1

Energy above the relaxed shape: 738 meV

atom Fx Fy Fz x y z
O1 2057 -2942 1689 -2.608 0.549 -2.849
C2 -2319 2925 -1658 -2.041 -0.440 -2.295
O3 -492 167 109 -2.751 -1.446 -1.784
C4 -1035 -1184 -872 -0.537 -0.585 -2.147
O5 1829 -1319 977 0.068 0.438 -2.876
C6 2644 4429 -2079 -0.214 -0.635 -0.680
C7 -1123 -2684 1625 0.589 0.365 -0.195
C8 162 861 -1814 0.991 0.350 1.221
C9 196 -551 1447 1.784 1.226 1.873
C10 1624 2835 -86 1.825 0.741 3.242
C11 210 -2346 4416 1.033 -0.313 3.246
O12 -1820 -814 -2917 0.576 -0.611 2.080
H13 882 -160 -68 -3.701 -1.198 -1.853
H14 67 830 423 -0.322 -1.588 -2.621
H15 -1573 1184 -636 -0.603 0.995 -3.193
H16 -1105 -2298 1794 -0.593 -1.382 -0.120
H17 86 325 -398 0.997 1.137 -0.802
H18 128 459 -405 2.314 2.065 1.500
H19 -604 -658 -486 2.387 1.233 4.053
H20 185 942 -1059 0.799 -1.036 4.070

# CC(=O)O/C=C/C=C/[SiH3]

Energy above the relaxed shape: 365 meV

atom Fx Fy Fz x y z
C1 2106 2155 395 -4.286 0.351 -1.118
C2 -580 -2946 -2199 -2.961 -0.378 -1.064
O3 -778 2156 1103 -2.730 -1.474 -1.603
O4 1101 903 880 -2.031 0.300 -0.431
C5 1060 1018 1125 -0.763 -0.256 -0.348
C6 -495 -3173 -2197 0.213 0.443 0.324
C7 -2030 164 -138 1.574 -0.118 0.403
C8 1585 484 550 2.560 0.494 1.029
Si9 426 -297 755 4.241 -0.256 1.141
H10 -1119 -866 -723 -4.981 -0.206 -1.655
H11 -289 -1353 544 -4.100 1.361 -1.618
H12 -184 -135 -30 -4.598 0.587 -0.103
H13 64 208 79 -0.665 -1.238 -0.796
H14 -336 1617 780 0.014 1.392 0.688
H15 24 -256 -213 1.720 -1.093 -0.025
H16 -264 87 -23 2.416 1.466 1.485
H17 -269 7 -399 4.682 -0.416 2.573
H18 -57 74 -41 4.241 -1.591 0.504
H19 33 153 -250 5.292 0.579 0.550